Reaction thermochemistry (computed, isolated molecules, 298.15 K, from a machine-learned potential, ±3 kJ/mol):

| reaction | ΔH (kJ/mol) | Gibbs energy of reaction (kJ/mol) |
| --- | --- | --- |
| CC(C)(C)c1cc(S)n[nH]1 + chlorine, ClCl = CC(C)(C)c1[nH]nc(S)c1Cl + hydrogen chloride, Cl | -111.6 | -108.7 |
| CC(C)(C)c1cc[nH]n1 + chlorine, ClCl = CC(C)(CCl)c1cc[nH]n1 + hydrogen chloride, Cl | -121.6 | -119.3 |
| CC(C)(C)c1ccn[nH]1 + chlorine, ClCl = CC(C)(C)c1cc(Cl)n[nH]1 + hydrogen chloride, Cl | -117.5 | -115.3 |